Isomers (computed, isolated molecules, 298.15 K, machine-learned potential, ±0.3 kcal/mol)

**C12H15N3O2**

isomer	ΔH relative to the lowest isomer listed (kcal/mol)
Cc1ncc(C(N)=O)cc1/N=C/[C@H]1C[C@@H](O)C1	0.0
Cc1ncc(C(N)=O)cc1/N=C/[C@H]1C[C@H](O)C1	0.4
Cc1ncc(C(N)=O)cc1/N=C\[C@H]1C[C@@H](O)C1	1.3
Cc1ncc(C(N)=O)cc1/N=C\[C@H]1C[C@H](O)C1	2.9

**C12H23N3P2S**

isomer	ΔH relative to the lowest isomer listed (kcal/mol)
C#C[C@@H]1CN(P(C)C)[C@@H](P(C)C)[C@@H]2SC[C@]12NN	0.0
C#C[C@@H]1CN(P(C)C)[C@@H](P(C)C)[C@H]2SC[C@@]12NN	0.8
C#C[C@@H]1CN(P(C)C)[C@@H](P(C)C)[C@@H]2SC[C@@]12NN	10.8
C#C[C@@H]1CN(P(C)C)[C@@H](P(C)C)[C@H]2SC[C@]12NN	16.9